Bond strengths (calculated, isolated molecules, 298.15 K, some bonds left out, ±2 kJ/mol)

CS(=O)(=O)c1csc(Cl)n1

{"bond": "C-S", "radicals_formed": "[CH3] + O=[S](=O)c1csc(Cl)n1", "bond_dissociation_enthalpy_kj_per_mol": 315}
{"bond": "C-S", "radicals_formed": "C[S](=O)=O + Clc1n[c]cs1", "bond_dissociation_enthalpy_kj_per_mol": 335}
{"bond": "C-Cl", "radicals_formed": "CS(=O)(=O)c1cs[c]n1 + [Cl]", "bond_dissociation_enthalpy_kj_per_mol": 382}
{"bond": "C-H", "radicals_formed": "[CH2]S(=O)(=O)c1csc(Cl)n1 + [H]", "bond_dissociation_enthalpy_kj_per_mol": 429}
{"bond": "C-H", "radicals_formed": "CS(=O)(=O)c1[c]sc(Cl)n1 + [H]", "bond_dissociation_enthalpy_kj_per_mol": 505}

CN(CC(N)=O)C(=O)CF

{"bond": "C-N", "radicals_formed": "[CH3] + NC(=O)C[N]C(=O)CF", "bond_dissociation_enthalpy_kj_per_mol": 384}
{"bond": "C-N", "radicals_formed": "C[N]C(=O)CF + [CH2]C(N)=O", "bond_dissociation_enthalpy_kj_per_mol": 372}
{"bond": "C-C", "radicals_formed": "[CH2]N(C)C(=O)CF + N[C]=O", "bond_dissociation_enthalpy_kj_per_mol": 344}
{"bond": "C-N", "radicals_formed": "CN(C[C]=O)C(=O)CF + [NH2]", "bond_dissociation_enthalpy_kj_per_mol": 425}
{"bond": "C-N", "radicals_formed": "C[N]CC(N)=O + O=[C]CF", "bond_dissociation_enthalpy_kj_per_mol": 379}
{"bond": "C-C", "radicals_formed": "CN([C]=O)CC(N)=O + [CH2]F", "bond_dissociation_enthalpy_kj_per_mol": 359}
{"bond": "C-F", "radicals_formed": "[CH2]C(=O)N(C)CC(N)=O + [F]", "bond_dissociation_enthalpy_kj_per_mol": 441}
{"bond": "C-H", "radicals_formed": "[CH2]N(CC(N)=O)C(=O)CF + [H]", "bond_dissociation_enthalpy_kj_per_mol": 396}
{"bond": "C-H", "radicals_formed": "CN([CH]C(N)=O)C(=O)CF + [H]", "bond_dissociation_enthalpy_kj_per_mol": 381}
{"bond": "N-H", "radicals_formed": "CN(CC([NH])=O)C(=O)CF + [H]", "bond_dissociation_enthalpy_kj_per_mol": 483}
{"bond": "C-H", "radicals_formed": "CN(CC(N)=O)C(=O)[CH]F + [H]", "bond_dissociation_enthalpy_kj_per_mol": 396}

CSc1ccc(-c2ccc(N)cc2)cc1

{"bond": "C-S", "radicals_formed": "[CH3] + Nc1ccc(-c2ccc([S])cc2)cc1", "bond_dissociation_enthalpy_kj_per_mol": 275}
{"bond": "C-S", "radicals_formed": "C[S] + Nc1ccc(-c2cc[c]cc2)cc1", "bond_dissociation_enthalpy_kj_per_mol": 362}
{"bond": "C-C", "radicals_formed": "CSc1cc[c]cc1 + Nc1cc[c]cc1", "bond_dissociation_enthalpy_kj_per_mol": 501}
{"bond": "C-N", "radicals_formed": "CSc1ccc(-c2cc[c]cc2)cc1 + [NH2]", "bond_dissociation_enthalpy_kj_per_mol": 436}
{"bond": "C-H", "radicals_formed": "[CH2]Sc1ccc(-c2ccc(N)cc2)cc1 + [H]", "bond_dissociation_enthalpy_kj_per_mol": 392}
{"bond": "C-H", "radicals_formed": "CSc1[c]cc(-c2ccc(N)cc2)cc1 + [H]", "bond_dissociation_enthalpy_kj_per_mol": 473}
{"bond": "C-H", "radicals_formed": "CSc1c[c]c(-c2ccc(N)cc2)cc1 + [H]", "bond_dissociation_enthalpy_kj_per_mol": 470}
{"bond": "C-H", "radicals_formed": "CSc1ccc(-c2[c]cc(N)cc2)cc1 + [H]", "bond_dissociation_enthalpy_kj_per_mol": 470}
{"bond": "C-H", "radicals_formed": "CSc1ccc(-c2c[c]c(N)cc2)cc1 + [H]", "bond_dissociation_enthalpy_kj_per_mol": 473}
{"bond": "N-H", "radicals_formed": "CSc1ccc(-c2ccc([NH])cc2)cc1 + [H]", "bond_dissociation_enthalpy_kj_per_mol": 374}

C=CCC(C)OC(=O)C[SiH3]

{"bond": "C-C", "radicals_formed": "[CH]=C + [CH2]C(C)OC(=O)C[SiH3]", "bond_dissociation_enthalpy_kj_per_mol": 427}
{"bond": "C-C", "radicals_formed": "[CH2]C=C + C[CH]OC(=O)C[SiH3]", "bond_dissociation_enthalpy_kj_per_mol": 315}
{"bond": "C-C", "radicals_formed": "C=CC[CH]OC(=O)C[SiH3] + [CH3]", "bond_dissociation_enthalpy_kj_per_mol": 381}
{"bond": "C-O", "radicals_formed": "C=CC[CH]C + [O]C(=O)C[SiH3]", "bond_dissociation_enthalpy_kj_per_mol": 383}
{"bond": "C-O", "radicals_formed": "C=CCC(C)[O] + O=[C]C[SiH3]", "bond_dissociation_enthalpy_kj_per_mol": 425}
{"bond": "C-C", "radicals_formed": "C=CCC(C)O[C]=O + [CH2][SiH3]", "bond_dissociation_enthalpy_kj_per_mol": 387}
{"bond": "C-Si", "radicals_formed": "[CH2]C(=O)OC(C)CC=C + [SiH3]", "bond_dissociation_enthalpy_kj_per_mol": 354}
{"bond": "C-H", "radicals_formed": "[CH]=CCC(C)OC(=O)C[SiH3] + [H]", "bond_dissociation_enthalpy_kj_per_mol": 466}
{"bond": "C-H", "radicals_formed": "C=[C]CC(C)OC(=O)C[SiH3] + [H]", "bond_dissociation_enthalpy_kj_per_mol": 455}
{"bond": "C-H", "radicals_formed": "C=C[CH]C(C)OC(=O)C[SiH3] + [H]", "bond_dissociation_enthalpy_kj_per_mol": 370}
{"bond": "C-H", "radicals_formed": "C=CC[C](C)OC(=O)C[SiH3] + [H]", "bond_dissociation_enthalpy_kj_per_mol": 420}
{"bond": "C-H", "radicals_formed": "[CH2]C(CC=C)OC(=O)C[SiH3] + [H]", "bond_dissociation_enthalpy_kj_per_mol": 431}
{"bond": "C-H", "radicals_formed": "C=CCC(C)OC(=O)[CH][SiH3] + [H]", "bond_dissociation_enthalpy_kj_per_mol": 406}
{"bond": "Si-H", "radicals_formed": "C=CCC(C)OC(=O)C[SiH2] + [H]", "bond_dissociation_enthalpy_kj_per_mol": 389}

NCOC(=O)C(N)S

{"bond": "C-N", "radicals_formed": "[NH2] + [CH2]OC(=O)C(N)S", "bond_dissociation_enthalpy_kj_per_mol": 386}
{"bond": "C-O", "radicals_formed": "NC[O] + NC(S)[C]=O", "bond_dissociation_enthalpy_kj_per_mol": 421}
{"bond": "C-C", "radicals_formed": "NCO[C]=O + N[CH]S", "bond_dissociation_enthalpy_kj_per_mol": 343}
{"bond": "C-N", "radicals_formed": "NCOC(=O)[CH]S + [NH2]", "bond_dissociation_enthalpy_kj_per_mol": 304}
{"bond": "C-S", "radicals_formed": "N[CH]C(=O)OCN + [SH]", "bond_dissociation_enthalpy_kj_per_mol": 228}
{"bond": "N-H", "radicals_formed": "[NH]COC(=O)C(N)S + [H]", "bond_dissociation_enthalpy_kj_per_mol": 434}
{"bond": "C-H", "radicals_formed": "N[CH]OC(=O)C(N)S + [H]", "bond_dissociation_enthalpy_kj_per_mol": 412}
{"bond": "C-H", "radicals_formed": "NCOC(=O)[C](N)S + [H]", "bond_dissociation_enthalpy_kj_per_mol": 334}
{"bond": "N-H", "radicals_formed": "[NH]C(S)C(=O)OCN + [H]", "bond_dissociation_enthalpy_kj_per_mol": 424}
{"bond": "S-H", "radicals_formed": "NCOC(=O)C(N)[S] + [H]", "bond_dissociation_enthalpy_kj_per_mol": 370}

N#Cc1ccc2ccc(C(F)(F)F)cc2n1

{"bond": "C-C", "radicals_formed": "[C]#N + FC(F)(F)c1ccc2cc[c]nc2c1", "bond_dissociation_enthalpy_kj_per_mol": 520}
{"bond": "C-C", "radicals_formed": "N#Cc1ccc2cc[c]cc2n1 + F[C](F)F", "bond_dissociation_enthalpy_kj_per_mol": 459}
{"bond": "C-F", "radicals_formed": "N#Cc1ccc2ccc([C](F)F)cc2n1 + [F]", "bond_dissociation_enthalpy_kj_per_mol": 490}
{"bond": "C-H", "radicals_formed": "N#Cc1[c]cc2ccc(C(F)(F)F)cc2n1 + [H]", "bond_dissociation_enthalpy_kj_per_mol": 481}
{"bond": "C-H", "radicals_formed": "N#Cc1c[c]c2ccc(C(F)(F)F)cc2n1 + [H]", "bond_dissociation_enthalpy_kj_per_mol": 475}
{"bond": "C-H", "radicals_formed": "N#Cc1ccc2[c]cc(C(F)(F)F)cc2n1 + [H]", "bond_dissociation_enthalpy_kj_per_mol": 476}
{"bond": "C-H", "radicals_formed": "N#Cc1ccc2c[c]c(C(F)(F)F)cc2n1 + [H]", "bond_dissociation_enthalpy_kj_per_mol": 480}
{"bond": "C-H", "radicals_formed": "N#Cc1ccc2ccc(C(F)(F)F)[c]c2n1 + [H]", "bond_dissociation_enthalpy_kj_per_mol": 490}

C#Cn1ncnc1C

{"bond": "C-N", "radicals_formed": "[C]#C + CC1=NC=N[N]1", "bond_dissociation_enthalpy_kj_per_mol": 495}
{"bond": "C-C", "radicals_formed": "C#Cn1[c]ncn1 + [CH3]", "bond_dissociation_enthalpy_kj_per_mol": 480}
{"bond": "C-H", "radicals_formed": "[C]#Cn1ncnc1C + [H]", "bond_dissociation_enthalpy_kj_per_mol": 533}
{"bond": "C-H", "radicals_formed": "C#Cn1n[c]nc1C + [H]", "bond_dissociation_enthalpy_kj_per_mol": 496}
{"bond": "C-H", "radicals_formed": "C#Cn1ncnc1[CH2] + [H]", "bond_dissociation_enthalpy_kj_per_mol": 385}